**Interaction energies of FC[C@@H](F)Cl and hydrogen cyanide (C#N), F···C (calculated, isolated molecules, molecules kept rigid in the shapes that they have in contact, zero with the same shapes far apart, ±0.1 kcal/mol)**

| distance (Å) | energy (kcal/mol) |
| --- | --- |
| 2.81 | -1.4 |
| 3.01 | -2.8 |
| 3.21 | -3.1 |
| 3.41 | -3.0 |
| 3.61 | -2.7 |
| 3.91 | -2.2 |
| 4.21 | -1.7 |
| 4.71 | -1.2 |
| 5.21 | -0.9 |
| 6.21 | -0.5 |
| 7.21 | -0.3 |
| 9.21 | -0.1 |